## Computed tautomeric equilibria (gas phase, 298.15 K, ±1.5 kJ/mol)

tautomer A: tautomer B; ΔH (A to B) (kJ/mol); ΔG (A to B) (kJ/mol)
CC(=O)CC(=O)C=O: CC(=O)C=C(O)C=O; -19; -15
CC(=O)CC(=O)C=O: C=C(O)C=C(O)C=O; 28; 36
CC(=O)CC(=O)C=O: C=C(O)CC(=O)C=O; 50; 55
CC(=O)CC(=O)C=O: CC(O)=CC(=O)C=O; -18; -13